Distorted molecules: calculated positions (Å) and forces (eV/Å, ±0.009); atoms in the order of the SMILES, hydrogens last

**CS/C=C/C=C\c1ccc(C)cc1**

Energy above the relaxed shape: 11.695 eV

atom,x (Å),y (Å),z (Å),Fx (eV/Å),Fy (eV/Å),Fz (eV/Å)
C1,2.557,-3.222,-0.126,-4.517,-3.388,-1.964
S2,1.964,-4.315,1.190,-1.604,0.568,1.742
C3,0.397,-3.357,1.897,8.619,5.819,-14.504
C4,0.113,-2.144,1.331,-3.360,0.951,1.453
C5,-1.173,-1.339,1.913,5.325,-10.759,2.708
C6,-1.445,-0.188,1.628,-9.614,8.044,0.403
C7,-1.220,0.707,0.573,4.287,1.437,-1.508
C8,0.235,0.954,0.430,0.079,-5.972,6.488
C9,0.629,1.875,-0.310,1.394,4.814,-7.271
C10,-0.443,2.407,-1.277,27.696,4.332,-1.792
C11,0.513,3.453,-2.372,-17.837,-1.978,0.903
C12,-1.571,2.354,-1.209,-20.026,-0.611,-0.429
C13,-2.018,1.448,-0.251,-5.352,-2.990,2.938
H14,3.318,-3.768,-0.700,-0.283,0.687,0.303
H15,1.534,-3.075,-0.699,2.151,-0.649,0.029
H16,2.635,-2.277,0.178,1.771,3.609,1.495
H17,0.027,-3.622,2.643,-5.711,-4.759,11.481
H18,0.435,-1.492,0.514,0.907,-1.401,-0.010
H19,-1.597,-1.957,2.736,-0.115,0.992,-0.625
H20,-2.632,0.232,2.184,3.398,-1.261,-1.147
H21,1.100,0.364,1.142,-2.843,1.569,-1.802
H22,1.702,2.115,-0.597,-1.602,-0.230,0.825
H23,-0.280,3.250,-3.323,2.814,0.200,1.561
H24,1.385,3.505,-2.593,10.681,-0.257,-2.085
H25,0.009,4.382,-2.162,0.734,0.850,0.580
H26,-2.255,2.895,-1.909,0.373,-0.694,0.746
H27,-3.185,1.170,-0.098,2.642,1.081,-0.517

**C#C/C=C/C=C=O**

Energy above the relaxed shape: 0.360 eV

atom,x (Å),y (Å),z (Å),Fx (eV/Å),Fy (eV/Å),Fz (eV/Å)
C1,3.072,-0.920,-0.044,-3.113,1.725,0.487
C2,2.011,-0.341,0.124,0.283,-0.436,0.102
C3,0.757,0.324,0.418,1.330,0.012,0.051
C4,-0.403,-0.068,-0.134,0.232,2.081,1.697
C5,-1.657,0.617,0.122,1.397,1.049,1.003
C6,-2.749,0.238,-0.451,-5.605,-1.701,-2.474
O7,-3.795,-0.118,-0.961,3.983,1.310,1.853
H8,3.966,-1.368,-0.195,2.037,-1.057,-0.373
H9,0.867,1.177,1.099,-0.413,-0.328,-0.326
H10,-0.382,-0.880,-0.757,-0.161,-1.860,-1.497
H11,-1.704,1.521,0.763,0.030,-0.795,-0.522